## Bond lengths and angles (calculated, isolated molecules, atoms numbered as in the SMILES, hydrogens last)

### CC(=O)OOCc1ccc(F)cc1

{"bond": "C1-C2", "length_angstrom": 1.500}
{"bond": "C2=O3", "length_angstrom": 1.195}
{"bond": "C2-O4", "length_angstrom": 1.368}
{"bond": "O4-O5", "length_angstrom": 1.442}
{"bond": "O5-C6", "length_angstrom": 1.433}
{"bond": "C6-C7", "length_angstrom": 1.495}
{"bond": "C7:C8", "length_angstrom": 1.396}
{"bond": "C8:C9", "length_angstrom": 1.387}
{"bond": "C9:C10", "length_angstrom": 1.385}
{"bond": "C10-F11", "length_angstrom": 1.343}
{"bond": "C10:C12", "length_angstrom": 1.382}
{"bond": "C12:C13", "length_angstrom": 1.391}
{"bond": "C13:C7", "length_angstrom": 1.391}

{"angle": "C1-C2-O3", "value_degrees": 126.7}
{"angle": "C1-C2-O4", "value_degrees": 108.7}
{"angle": "O3-C2-O4", "value_degrees": 124.6}
{"angle": "C2-O4-O5", "value_degrees": 110.2}
{"angle": "O4-O5-C6", "value_degrees": 107.1}
{"angle": "O5-C6-C7", "value_degrees": 105.1}
{"angle": "C6-C7-C8", "value_degrees": 119.3}
{"angle": "C6-C7-C13", "value_degrees": 121.2}
{"angle": "C8-C7-C13", "value_degrees": 119.5}
{"angle": "C7-C8-C9", "value_degrees": 120.6}
{"angle": "C8-C9-C10", "value_degrees": 118.4}
{"angle": "C9-C10-F11", "value_degrees": 118.7}
{"angle": "C9-C10-C12", "value_degrees": 122.6}
{"angle": "F11-C10-C12", "value_degrees": 118.7}

### CC(=O)OOCc1cccs1

{"bond": "C1-C2", "length_angstrom": 1.502}
{"bond": "C2=O3", "length_angstrom": 1.192}
{"bond": "C2-O4", "length_angstrom": 1.373}
{"bond": "O4-O5", "length_angstrom": 1.441}
{"bond": "O5-C6", "length_angstrom": 1.430}
{"bond": "C6-C7", "length_angstrom": 1.489}
{"bond": "C7:C8", "length_angstrom": 1.370}
{"bond": "C8:C9", "length_angstrom": 1.420}
{"bond": "C9:C10", "length_angstrom": 1.367}
{"bond": "C10:S11", "length_angstrom": 1.707}
{"bond": "S11:C7", "length_angstrom": 1.716}

{"angle": "C1-C2-O3", "value_degrees": 126.9}
{"angle": "C1-C2-O4", "value_degrees": 108.0}
{"angle": "O3-C2-O4", "value_degrees": 125.1}
{"angle": "C2-O4-O5", "value_degrees": 110.8}
{"angle": "O4-O5-C6", "value_degrees": 105.8}
{"angle": "O5-C6-C7", "value_degrees": 113.7}
{"angle": "C6-C7-C8", "value_degrees": 126.8}
{"angle": "C6-C7-S11", "value_degrees": 122.1}
{"angle": "C8-C7-S11", "value_degrees": 111.0}
{"angle": "C7-C8-C9", "value_degrees": 112.9}
{"angle": "C8-C9-C10", "value_degrees": 112.0}
{"angle": "C9-C10-S11", "value_degrees": 111.9}
{"angle": "C10-S11-C7", "value_degrees": 92.2}